Computed conformers (isolated molecules, atoms numbered as in the SMILES, hydrogens last, ±0.1 kcal/mol)

NN[C@H]1CCCC[C@H]1C(F)(F)F

| conformer | shape | energy above the lowest (kcal/mol) |
| --- | --- | --- |
| 1 | H13-N1-N2-C3 90°; N1-N2-C3-C4 150°; C7-C8-C9-F10 -68°; N2 on C3 axial; C9 on C8 equatorial | 0.00 |
| 2 | H13-N1-N2-C3 -31°; N1-N2-C3-C4 67°; C7-C8-C9-F10 48°; N2 on C3 axial; C9 on C8 equatorial | 1.34 |
| 3 | H13-N1-N2-C3 147°; N1-N2-C3-C4 167°; C7-C8-C9-F10 -162°; N2 on C3 equatorial; C9 on C8 axial | 1.68 |
| 4 | H13-N1-N2-C3 148°; N1-N2-C3-C4 -71°; C7-C8-C9-F10 57°; N2 on C3 axial; C9 on C8 equatorial | 1.69 |
| 5 | H13-N1-N2-C3 -34°; N1-N2-C3-C4 64°; C7-C8-C9-F10 -56°; N2 on C3 equatorial; C9 on C8 axial | 2.69 |

NN[C@H]1CCCC[C@@H]1C(F)(F)F

| conformer | shape | energy above the lowest (kcal/mol) |
| --- | --- | --- |
| 1 | H13-N1-N2-C3 -97°; N1-N2-C3-C4 -72°; C7-C8-C9-F10 170°; N2 on C3 equatorial; C9 on C8 equatorial | 0.00 |
| 2 | H13-N1-N2-C3 32°; N1-N2-C3-C4 70°; C7-C8-C9-F10 -70°; N2 on C3 equatorial; C9 on C8 equatorial | 1.43 |
| 3 | H13-N1-N2-C3 79°; N1-N2-C3-C4 -71°; C7-C8-C9-F10 -71°; N2 on C3 equatorial; C9 on C8 equatorial | 1.99 |
| 4 | H13-N1-N2-C3 151°; N1-N2-C3-C4 60°; C7-C8-C9-F10 43°; N2 on C3 equatorial; C9 on C8 equatorial | 2.91 |
| 5 | H13-N1-N2-C3 -147°; N1-N2-C3-C4 144°; C7-C8-C9-F10 -69°; N2 on C3 equatorial; C9 on C8 equatorial | 2.96 |

C[C@](O)(C#N)Cc1nc(NCn2cnnc2CCN)ccc1Br

| conformer | shape | energy above the lowest (kcal/mol) |
| --- | --- | --- |
| 1 | C1-C2-O3-H27 -52°; C1-C2-C6-C7 -48°; C2-C6-C7-N8 -33°; N8-C9-N10-C11 -11°; C9-N10-C11-N12 83°; hydrogen bond O3-H···N19 1.83 Å; hydrogen bond N19-H···N15 2.30 Å | 0.00 |
| 2 | C1-C2-O3-H27 -87°; C1-C2-C6-C7 -172°; C2-C6-C7-N8 -55°; N8-C9-N10-C11 150°; C9-N10-C11-N12 -48°; hydrogen bond O3-H···N19 1.82 Å | 1.40 |
| 3 | C1-C2-O3-H27 178°; C1-C2-C6-C7 -179°; C2-C6-C7-N8 6°; N8-C9-N10-C11 -25°; C9-N10-C11-N12 -125°; hydrogen bond O3-H···N8 1.99 Å | 3.32 |
| 4 | C1-C2-O3-H27 -175°; C1-C2-C6-C7 78°; C2-C6-C7-N8 -78°; N8-C9-N10-C11 24°; C9-N10-C11-N12 91°; hydrogen bond N10-H···N19 2.10 Å | 4.40 |
| 5 | C1-C2-O3-H27 177°; C1-C2-C6-C7 179°; C2-C6-C7-N8 9°; N8-C9-N10-C11 -19°; C9-N10-C11-N12 -169°; hydrogen bond O3-H···N8 1.97 Å | 4.53 |

C=C(C)c1ccnc(Oc2ccccc2)n1

| conformer | shape | energy above the lowest (kcal/mol) |
| --- | --- | --- |
| 1 | C1-C2-C4-C5 -180°; N7-C8-O9-C10 -179°; C8-O9-C10-C11 -97° | 0.00 |
| 2 | C1-C2-C4-C5 -179°; N7-C8-O9-C10 -175°; C8-O9-C10-C11 -108° | 0.04 |
| 3 | C1-C2-C4-C5 -17°; N7-C8-O9-C10 -177°; C8-O9-C10-C11 -105° | 0.44 |
| 4 | C1-C2-C4-C5 -179°; N7-C8-O9-C10 -9°; C8-O9-C10-C11 -73° | 0.67 |
| 5 | C1-C2-C4-C5 20°; N7-C8-O9-C10 -5°; C8-O9-C10-C11 -73° | 0.81 |